# Bond dissociation enthalpies (calculated, isolated molecules, 298.15 K, some bonds left out, machine-learned potential, ±0.02 eV)

## O=C(O)C1CC(Cl)CO1

{"bond": "C-Cl", "radicals_formed": "O=C(O)C1C[CH]CO1 + [Cl]", "bond_dissociation_enthalpy_ev": 3.605}
{"bond": "C-H", "radicals_formed": "O=C(O)[C]1CC(Cl)CO1 + [H]", "bond_dissociation_enthalpy_ev": 3.697}
{"bond": "C-C", "radicals_formed": "O=[C]O + ClC1C[CH]OC1", "bond_dissociation_enthalpy_ev": 3.754}
{"bond": "C-H", "radicals_formed": "O=C(O)C1CC(Cl)[CH]O1 + [H]", "bond_dissociation_enthalpy_ev": 4.050}
{"bond": "C-H", "radicals_formed": "O=C(O)C1C[C](Cl)CO1 + [H]", "bond_dissociation_enthalpy_ev": 4.245}
{"bond": "C-H", "radicals_formed": "O=C(O)C1[CH]C(Cl)CO1 + [H]", "bond_dissociation_enthalpy_ev": 4.312}
{"bond": "C-O", "radicals_formed": "O=[C]C1CC(Cl)CO1 + [OH]", "bond_dissociation_enthalpy_ev": 4.758}
{"bond": "O-H", "radicals_formed": "[O]C(=O)C1CC(Cl)CO1 + [H]", "bond_dissociation_enthalpy_ev": 4.833}

## O=C(O)C1CC(O)CO1

{"bond": "C-H", "radicals_formed": "O=C(O)[C]1CC(O)CO1 + [H]", "bond_dissociation_enthalpy_ev": 3.718}
{"bond": "C-C", "radicals_formed": "O=[C]O + OC1C[CH]OC1", "bond_dissociation_enthalpy_ev": 3.763}
{"bond": "C-H", "radicals_formed": "O=C(O)C1CC(O)[CH]O1 + [H]", "bond_dissociation_enthalpy_ev": 4.089}
{"bond": "C-O", "radicals_formed": "O=C(O)C1C[CH]CO1 + [OH]", "bond_dissociation_enthalpy_ev": 4.138}
{"bond": "C-H", "radicals_formed": "O=C(O)C1C[C](O)CO1 + [H]", "bond_dissociation_enthalpy_ev": 4.234}
{"bond": "C-H", "radicals_formed": "O=C(O)C1[CH]C(O)CO1 + [H]", "bond_dissociation_enthalpy_ev": 4.369}
{"bond": "O-H", "radicals_formed": "[O]C1COC(C(=O)O)C1 + [H]", "bond_dissociation_enthalpy_ev": 4.638}
{"bond": "C-O", "radicals_formed": "O=[C]C1CC(O)CO1 + [OH]", "bond_dissociation_enthalpy_ev": 4.761}

## O=C(O)C1CC(S)CO1

{"bond": "C-S", "radicals_formed": "O=C(O)C1C[CH]CO1 + [SH]", "bond_dissociation_enthalpy_ev": 3.156}
{"bond": "C-H", "radicals_formed": "O=C(O)[C]1CC(S)CO1 + [H]", "bond_dissociation_enthalpy_ev": 3.671}
{"bond": "C-C", "radicals_formed": "O=[C]O + SC1C[CH]OC1", "bond_dissociation_enthalpy_ev": 3.728}
{"bond": "S-H", "radicals_formed": "O=C(O)C1CC([S])CO1 + [H]", "bond_dissociation_enthalpy_ev": 3.808}
{"bond": "C-H", "radicals_formed": "O=C(O)C1C[C](S)CO1 + [H]", "bond_dissociation_enthalpy_ev": 4.053}
{"bond": "C-H", "radicals_formed": "O=C(O)C1CC(S)[CH]O1 + [H]", "bond_dissociation_enthalpy_ev": 4.089}
{"bond": "C-H", "radicals_formed": "O=C(O)C1[CH]C(S)CO1 + [H]", "bond_dissociation_enthalpy_ev": 4.267}
{"bond": "C-O", "radicals_formed": "O=[C]C1CC(S)CO1 + [OH]", "bond_dissociation_enthalpy_ev": 4.745}
{"bond": "O-H", "radicals_formed": "[O]C(=O)C1CC(S)CO1 + [H]", "bond_dissociation_enthalpy_ev": 4.808}

## O=C(O)C1CC([N+](=O)[O-])CO1

{"bond": "C-N", "radicals_formed": "O=C(O)C1C[CH]CO1 + O=[N+][O-]", "bond_dissociation_enthalpy_ev": 2.551}
{"bond": "C-H", "radicals_formed": "O=C(O)[C]1CC([N+](=O)[O-])CO1 + [H]", "bond_dissociation_enthalpy_ev": 3.713}
{"bond": "C-C", "radicals_formed": "O=[C]O + O=[N+]([O-])C1C[CH]OC1", "bond_dissociation_enthalpy_ev": 3.726}
{"bond": "C-H", "radicals_formed": "O=C(O)C1CC([N+](=O)[O-])[CH]O1 + [H]", "bond_dissociation_enthalpy_ev": 4.081}
{"bond": "C-H", "radicals_formed": "O=C(O)C1C[C]([N+](=O)[O-])CO1 + [H]", "bond_dissociation_enthalpy_ev": 4.127}
{"bond": "C-H", "radicals_formed": "O=C(O)C1[CH]C([N+](=O)[O-])CO1 + [H]", "bond_dissociation_enthalpy_ev": 4.319}
{"bond": "C-O", "radicals_formed": "O=[C]C1CC([N+](=O)[O-])CO1 + [OH]", "bond_dissociation_enthalpy_ev": 4.722}
{"bond": "O-H", "radicals_formed": "[O]C(=O)C1CC([N+](=O)[O-])CO1 + [H]", "bond_dissociation_enthalpy_ev": 4.799}

## O=C(O)C1CCOC1

{"bond": "C-C", "radicals_formed": "O=[C]O + [CH]1CCOC1", "bond_dissociation_enthalpy_ev": 3.918}
{"bond": "C-H", "radicals_formed": "O=C(O)[C]1CCOC1 + [H]", "bond_dissociation_enthalpy_ev": 3.926}
{"bond": "C-H", "radicals_formed": "O=C(O)C1[CH]OCC1 + [H]", "bond_dissociation_enthalpy_ev": 4.039}
{"bond": "C-H", "radicals_formed": "O=C(O)C1C[CH]OC1 + [H]", "bond_dissociation_enthalpy_ev": 4.095}
{"bond": "C-H", "radicals_formed": "O=C(O)C1[CH]COC1 + [H]", "bond_dissociation_enthalpy_ev": 4.308}
{"bond": "C-O", "radicals_formed": "O=[C]C1CCOC1 + [OH]", "bond_dissociation_enthalpy_ev": 4.753}
{"bond": "O-H", "radicals_formed": "[O]C(=O)C1CCOC1 + [H]", "bond_dissociation_enthalpy_ev": 4.763}

## O=C(O)C1COC(Br)C1

{"bond": "C-Br", "radicals_formed": "O=C(O)C1C[CH]OC1 + [Br]", "bond_dissociation_enthalpy_ev": 3.017}
{"bond": "C-C", "radicals_formed": "O=[C]O + BrC1C[CH]CO1", "bond_dissociation_enthalpy_ev": 3.902}
{"bond": "C-H", "radicals_formed": "O=C(O)[C]1COC(Br)C1 + [H]", "bond_dissociation_enthalpy_ev": 3.955}
{"bond": "C-H", "radicals_formed": "O=C(O)C1[CH]OC(Br)C1 + [H]", "bond_dissociation_enthalpy_ev": 4.172}
{"bond": "C-H", "radicals_formed": "O=C(O)C1[CH]C(Br)OC1 + [H]", "bond_dissociation_enthalpy_ev": 4.189}
{"bond": "C-H", "radicals_formed": "O=C(O)C1CO[C](Br)C1 + [H]", "bond_dissociation_enthalpy_ev": 4.236}
{"bond": "C-O", "radicals_formed": "O=[C]C1COC(Br)C1 + [OH]", "bond_dissociation_enthalpy_ev": 4.768}
{"bond": "O-H", "radicals_formed": "[O]C(=O)C1COC(Br)C1 + [H]", "bond_dissociation_enthalpy_ev": 4.791}

## O=C(O)C1COC(C(=O)O)C1

{"bond": "C-H", "radicals_formed": "O=C(O)[C]1CC(C(=O)O)CO1 + [H]", "bond_dissociation_enthalpy_ev": 3.682}
{"bond": "C-C", "radicals_formed": "O=C(O)C1C[CH]OC1 + O=[C]O", "bond_dissociation_enthalpy_ev": 3.751}
{"bond": "C-C", "radicals_formed": "O=[C]O + O=C(O)C1C[CH]CO1", "bond_dissociation_enthalpy_ev": 3.907}
{"bond": "C-H", "radicals_formed": "O=C(O)[C]1COC(C(=O)O)C1 + [H]", "bond_dissociation_enthalpy_ev": 3.957}
{"bond": "C-H", "radicals_formed": "O=C(O)C1[CH]OC(C(=O)O)C1 + [H]", "bond_dissociation_enthalpy_ev": 4.119}
{"bond": "C-H", "radicals_formed": "O=C(O)C1[CH]C(C(=O)O)OC1 + [H]", "bond_dissociation_enthalpy_ev": 4.344}
{"bond": "C-O", "radicals_formed": "O=[C]C1CC(C(=O)O)CO1 + [OH]", "bond_dissociation_enthalpy_ev": 4.734}
{"bond": "C-O", "radicals_formed": "O=[C]C1COC(C(=O)O)C1 + [OH]", "bond_dissociation_enthalpy_ev": 4.772}
{"bond": "O-H", "radicals_formed": "[O]C(=O)C1COC(C(=O)O)C1 + [H]", "bond_dissociation_enthalpy_ev": 4.791}

## O=C(O)C1COC(Cl)C1

{"bond": "C-Cl", "radicals_formed": "O=C(O)C1C[CH]OC1 + [Cl]", "bond_dissociation_enthalpy_ev": 3.636}
{"bond": "C-C", "radicals_formed": "O=[C]O + ClC1C[CH]CO1", "bond_dissociation_enthalpy_ev": 3.901}
{"bond": "C-H", "radicals_formed": "O=C(O)[C]1COC(Cl)C1 + [H]", "bond_dissociation_enthalpy_ev": 3.950}
{"bond": "C-H", "radicals_formed": "O=C(O)C1[CH]OC(Cl)C1 + [H]", "bond_dissociation_enthalpy_ev": 4.164}
{"bond": "C-H", "radicals_formed": "O=C(O)C1CO[C](Cl)C1 + [H]", "bond_dissociation_enthalpy_ev": 4.212}
{"bond": "C-H", "radicals_formed": "O=C(O)C1[CH]C(Cl)OC1 + [H]", "bond_dissociation_enthalpy_ev": 4.275}
{"bond": "C-O", "radicals_formed": "O=[C]C1COC(Cl)C1 + [OH]", "bond_dissociation_enthalpy_ev": 4.761}
{"bond": "O-H", "radicals_formed": "[O]C(=O)C1COC(Cl)C1 + [H]", "bond_dissociation_enthalpy_ev": 4.782}